Computed geometry of CCOC(F)(F)[C@](C)(Oc1ccc(OC(F)(F)F)nn1)S(N)(=O)=O, C10H12F5N3O5S (gas phase, Å, at the energy minimum):

36
CCOC(F)(F)[C@](C)(Oc1ccc(OC(F)(F)F)nn1)S(N)(=O)=O C10H12F5N3O5S
H -1.85 -4.09 1.67
C -0.43 1.66 0.01
S -0.57 -1.30 -1.24
O -0.72 0.56 0.72
H 1.45 -1.64 -2.09
H 0.29 -5.35 1.43
C -0.97 -3.83 2.26
H -1.89 2.75 1.18
C 0.08 3.86 -1.32
H 0.96 -0.01 -2.16
H -0.55 -5.82 2.91
H 1.75 -1.74 0.55
O -0.67 -2.72 -1.18
N 0.73 2.77 -1.63
O 0.32 5.02 -2.00
C -0.12 -0.71 0.48
O -0.24 -2.80 1.58
C -0.89 3.95 -0.30
F 0.92 4.24 -4.00
H 1.55 -0.49 1.78
C 1.24 5.05 -3.01
F 2.46 4.75 -2.58
H -1.39 4.89 -0.11
H 0.84 -4.73 2.99
F -0.81 -0.99 2.72
F -2.16 -1.71 1.20
C -1.16 2.81 0.39
H 1.89 -0.02 0.11
C -0.04 -5.01 2.41
H -1.30 -3.46 3.23
C 1.37 -0.74 0.74
F 1.25 6.29 -3.46
C -0.85 -1.61 1.51
N 0.46 1.64 -0.94
O -1.65 -0.47 -1.65
N 0.70 -0.99 -2.20

Rotational constants (GHz): 0.601, 0.101, 0.095